Computed positions (Å) and forces (eV/Å, ±0.009), a distorted molecule. Atoms in the order of the SMILES, hydrogens last

**C=C[C@H](OC/C=C\c1ccc(C)cc1)C(F)F**

Energy above the relaxed shape: 1.055 eV

C1: at (2.100, -1.143, 2.303); force (3.337, 1.636, -1.722)
C2: at (1.024, -0.394, 2.523); force (0.375, 0.147, -0.170)
C3: at (0.943, 1.069, 2.184); force (0.042, 0.102, -0.034)
O4: at (2.051, 1.526, 1.444); force (-0.086, 0.056, 0.016)
C5: at (1.899, 1.298, 0.042); force (-0.028, -0.032, 0.007)
C6: at (0.928, 2.275, -0.539); force (-0.011, 0.034, -0.016)
C7: at (-0.206, 1.985, -1.190); force (0.011, 0.010, 0.011)
C8: at (-0.710, 0.643, -1.531); force (-0.016, 0.001, -0.001)
C9: at (0.096, -0.350, -2.086); force (0.010, -0.034, -0.014)
C10: at (-0.420, -1.612, -2.368); force (-0.004, 0.039, 0.015)
C11: at (-1.754, -1.917, -2.113); force (-0.002, -0.018, -0.020)
C12: at (-2.320, -3.273, -2.426); force (-0.022, 0.019, 0.026)
C13: at (-2.567, -0.914, -1.580); force (0.003, -0.004, -0.003)
C14: at (-2.058, 0.345, -1.303); force (-0.008, 0.020, 0.007)
C15: at (0.918, 1.915, 3.442); force (0.021, 0.006, -0.017)
F16: at (0.617, 3.199, 3.136); force (0.006, -0.012, -0.008)
F17: at (-0.059, 1.464, 4.272); force (-0.012, -0.006, 0.016)
H18: at (3.255, -0.595, 1.718); force (-3.967, -1.864, 2.020)
H19: at (2.110, -2.191, 2.565); force (0.256, 0.010, -0.094)
H20: at (0.138, -0.821, 2.976); force (0.041, -0.066, 0.001)
H21: at (0.007, 1.275, 1.652); force (-0.007, -0.004, -0.013)
H22: at (2.894, 1.439, -0.378); force (0.017, 0.002, -0.004)
H23: at (1.591, 0.266, -0.134); force (0.009, 0.010, 0.008)
H24: at (1.152, 3.316, -0.333); force (-0.005, -0.016, -0.002)
H25: at (-0.851, 2.812, -1.469); force (0.004, -0.007, 0.008)
H26: at (1.128, -0.130, -2.324); force (-0.001, 0.001, 0.007)
H27: at (0.225, -2.367, -2.798); force (0.005, -0.005, -0.005)
H28: at (-1.533, -3.980, -2.677); force (0.020, -0.010, -0.009)
H29: at (-2.874, -3.669, -1.575); force (0.000, -0.005, -0.008)
H30: at (-3.009, -3.222, -3.270); force (0.003, -0.001, -0.002)
H31: at (-3.611, -1.124, -1.382); force (0.002, -0.003, 0.002)
H32: at (-2.707, 1.107, -0.891); force (0.009, -0.006, -0.002)
H33: at (1.869, 1.898, 3.973); force (0.001, -0.001, 0.002)